# Calculated proton affinities (isolated molecules, 298.15 K, from a machine-learned potential, ±2 kJ/mol)

## O=C1NCC1[SiH3]

| ion formed | atom | proton affinity (kJ/mol) |
| --- | --- | --- |
| [OH+]=C1NCC1[SiH3] | O | 867 |

## O=C1NCC1c1ccc([N+](=O)[O-])cc1

| ion formed | atom | proton affinity (kJ/mol) |
| --- | --- | --- |
| O=[N+]([O-])c1ccc(C2CNC2=[OH+])cc1 | O | 846 |

## O=C1NCC1c1ccccc1

| ion formed | atom | proton affinity (kJ/mol) |
| --- | --- | --- |
| [OH+]=C1NCC1c1ccccc1 | O | 879 |

## O=C1NCC1c1ccco1

| ion formed | atom | proton affinity (kJ/mol) |
| --- | --- | --- |
| [OH+]=C1NCC1c1ccco1 | O | 868 |

## O=C1NCC1c1cccs1

| ion formed | atom | proton affinity (kJ/mol) |
| --- | --- | --- |
| [OH+]=C1NCC1c1cccs1 | O | 868 |

## C#CC1CCC(=O)N1

| ion formed | atom | proton affinity (kJ/mol) |
| --- | --- | --- |
| C#CC1CCC(=[OH+])N1 | O | 884 |